## Electron affinities of radicals (calculated, isolated molecules, 298.15 K, ±0.5 kcal/mol)

| radical | anion | electron affinity (kcal/mol) |
| --- | --- | --- |
| N#Cc1ccc(OC(=O)[CH]C(=O)O)cc1 | N#Cc1ccc(OC(=O)[CH-]C(=O)O)cc1 | 86.6 |
| N#Cc1ccc(OC(=O)CC([O])=O)cc1 | N#Cc1ccc(OC(=O)CC(=O)[O-])cc1 | 100.1 |
| NC(=O)OC(=O)[CH]C(=O)O | NC(=O)OC(=O)[CH-]C(=O)O | 80.7 |
| NC(=O)OC(=O)CC([O])=O | NC(=O)OC(=O)CC(=O)[O-] | 103.2 |
| [NH]c1ccc(OC(=O)CC(=O)O)cc1 | [NH-]c1ccc(OC(=O)CC(=O)O)cc1 | 50.4 |
| Nc1ccc(OC(=O)[CH]C(=O)O)cc1 | Nc1ccc(OC(=O)[CH-]C(=O)O)cc1 | 75.1 |
| Nc1ccc(OC(=O)CC([O])=O)cc1 | Nc1ccc(OC(=O)CC(=O)[O-])cc1 | 91.0 |
| [O]C(=O)CC(=O)OB(O)O | O=C([O-])CC(=O)OB(O)O | 101.8 |
| O=C(O)[CH]C(=O)OB(O)O | O=C(O)[CH-]C(=O)OB(O)O | 87.7 |
| [O]B(O)OC(=O)CC(=O)O | O=C(O)CC(=O)OB([O-])O | 100.4 |